Reaction enthalpies from bond strengths (calculated, gas phase, 298.15 K, bond dissociation enthalpies in kJ/mol, from a machine-learned potential, ±1.9 kJ/mol)

C=C(C1CO1)[N+](=O)[O-] + [H][H] → C=C[N+](=O)[O-] + C1CO1
Broken: C-C in C=C(C1CO1)[N+](=O)[O-] 473.7, H-H in [H][H] 435.4
Formed: C-H in C=C[N+](=O)[O-] 488.5, C-H in C1CO1 434.8
ΔH = 909.1 - 923.3 = -14.2 kJ/mol